# Calculated reaction enthalpies from bond strengths (isolated molecules, 298.15 K, bond dissociation enthalpies in kcal/mol, ±0.6 kcal/mol)

CC(=O)NCC(=O)OCC(F)(F)F + methane, C → CC(F)(F)F + COC(=O)CNC(C)=O; broken C-C in CC(=O)NCC(=O)OCC(F)(F)F 95.9, C-H in methane, C 104.7; formed C-C in CC(F)(F)F 102.9, C-H in COC(=O)CNC(C)=O 99.9; ΔH 200.6 - 202.8 = -2.2 kcal/mol